Computed tautomeric equilibria (isolated molecules, 298.15 K, machine-learned potential, ±0.013 eV)

tautomer A: tautomer B | ΔH (A to B) (eV) | ΔG (A to B) (eV)
- CC(=O)N=CO: CC(=O)NC=O | -0.430 | -0.476
- C=C(O)N=CO: CC(=O)NC=O | -1.272 | -1.320
- CC(O)=NC=O: CC(=O)NC=O | -0.427 | -0.465
- C=C(O)NC=O: CC(=O)NC=O | -0.792 | -0.847